# Geometry and vibrations (computed, isolated molecules, Å, at the energy minimum)

## C=CC[C@@H]1C[C@@H]1C(F)(F)F, C7H9F3

Harmonic vibrations (cm^-1): 39, 70, 81, 170, 179, 250, 294, 358, 436, 440, 478, 534, 599, 637, 673, 786, 828, 860, 906, 938, 947, 971, 1024, 1046, 1072, 1080, 1118, 1143, 1178, 1180, 1194, 1233, 1280, 1304, 1323, 1334, 1426, 1459, 1461, 1494, 1515, 1695, 3048, 3101, 3142, 3154, 3159, 3164, 3193, 3236, 3248
Zero-point energy: 93.6 kcal/mol
Entropy at 298.15 K (vibrations below 60 cm^-1 counted as 60): 411.1 J/(mol K)
Rotational constants (GHz): 2.225, 0.879, 0.741

19
C7H9F3
C 0.7045 2.1184 -2.1743
C 0.8017 1.1743 -1.2400
C -0.0195 1.1465 0.0135
C -0.9510 -0.0442 0.0531
C -1.4478 -0.6145 1.3484
C -0.5355 -1.4300 0.4751
C 0.8364 -1.7729 0.9429
F 1.7030 -1.8713 -0.0777
F 1.3487 -0.8823 1.8025
F 0.8424 -2.9602 1.5649
H 0.0151 2.9459 -2.0659
H 1.3124 2.0919 -3.0667
H 1.4997 0.3565 -1.3777
H -0.6225 2.0547 0.0719
H 0.6328 1.1371 0.8864
H -1.6618 -0.0566 -0.7630
H -2.4763 -0.9285 1.4286
H -1.0134 -0.2118 2.2515
H -0.9689 -2.2531 -0.0734

## C=CC[C@@H]1C[C@@H]1C=O, C7H10O

Harmonic vibrations (cm^-1): 70, 91, 145, 178, 238, 263, 400, 421, 438, 632, 702, 773, 802, 860, 899, 945, 962, 977, 1014, 1022, 1039, 1074, 1082, 1118, 1134, 1203, 1228, 1275, 1310, 1332, 1397, 1429, 1431, 1462, 1490, 1494, 1694, 1756, 2947, 3034, 3106, 3136, 3144, 3147, 3156, 3186, 3236, 3243
Zero-point energy: 95.9 kcal/mol
Entropy at 298.15 K (vibrations below 60 cm^-1 counted as 60): 375.8 J/(mol K)
Rotational constants (GHz): 2.930, 1.754, 1.306

18
C7H10O
C -0.0544 2.2830 -1.2045
C -0.6134 1.7567 -0.1158
C 0.1047 0.8593 0.8449
C -0.5337 -0.5066 0.9232
C 0.2693 -1.7168 1.2315
C -0.2816 -1.5497 -0.1667
C 0.6509 -1.2272 -1.2646
O 1.7803 -0.8157 -1.1100
H 0.9818 2.0886 -1.4487
H -0.6166 2.9172 -1.8747
H -1.6583 1.9619 0.0957
H 1.1490 0.7645 0.5511
H 0.0843 1.2946 1.8474
H -1.5569 -0.5091 1.2772
H -0.1614 -2.4955 1.8413
H 1.3390 -1.5832 1.3104
H -1.1355 -2.1447 -0.4557
H 0.2522 -1.3773 -2.2819